# Conformers (computed, isolated molecules, atoms numbered as in the SMILES, hydrogens last, from a machine-learned potential, ±0.4 kJ/mol)

## CC(C)(CBr)[C@@]1(Br)C[C@H](CCn2cc(CS)nn2)[C@@H](C=O)CS1

| conformer | shape | ΔE (kJ/mol) |
| --- | --- | --- |
| 1 | C1-C2-C4-Br5 -37°; C1-C2-C6-Br7 -52°; C8-C9-C10-C11 54°; C9-C10-C11-N12 52°; C10-C11-N12-C13 -104°; C2 on C6 equatorial; Br7 on C6 axial; C10 on C9 axial; C20 on C19 axial | 0.0 |
| 2 | C1-C2-C4-Br5 62°; C1-C2-C6-Br7 -53°; C8-C9-C10-C11 70°; C9-C10-C11-N12 56°; C10-C11-N12-C13 -151° | 3.6 |
| 3 | C1-C2-C4-Br5 -65°; C1-C2-C6-Br7 -66°; C8-C9-C10-C11 69°; C9-C10-C11-N12 -79°; C10-C11-N12-C13 -77°; C2 on C6 equatorial; Br7 on C6 axial; C10 on C9 axial; C20 on C19 axial | 7.5 |
| 4 | C1-C2-C4-Br5 54°; C1-C2-C6-Br7 173°; C8-C9-C10-C11 57°; C9-C10-C11-N12 54°; C10-C11-N12-C13 73° | 8.3 |
| 5 | C1-C2-C4-Br5 42°; C1-C2-C6-Br7 172°; C8-C9-C10-C11 -82°; C9-C10-C11-N12 61°; C10-C11-N12-C13 64° | 9.9 |

## CC(C)(CBr)[C@@]1(Br)C[C@H](CCn2cc(CS)nn2)[C@H](C=O)CS1

| conformer | shape | ΔE (kJ/mol) |
| --- | --- | --- |
| 1 | C1-C2-C4-Br5 52°; C1-C2-C6-Br7 -69°; C8-C9-C10-C11 65°; C9-C10-C11-N12 -92°; C10-C11-N12-C13 -78°; C2 on C6 equatorial; Br7 on C6 axial; C10 on C9 axial; C20 on C19 equatorial | 0.0 |
| 2 | C1-C2-C4-Br5 -66°; C1-C2-C6-Br7 56°; C8-C9-C10-C11 63°; C9-C10-C11-N12 54°; C10-C11-N12-C13 74° | 5.4 |
| 3 | C1-C2-C4-Br5 69°; C1-C2-C6-Br7 66°; C8-C9-C10-C11 91°; C9-C10-C11-N12 -58°; C10-C11-N12-C13 104°; C2 on C6 equatorial; Br7 on C6 axial; C10 on C9 axial; C20 on C19 equatorial | 6.3 |
| 4 | C1-C2-C4-Br5 65°; C1-C2-C6-Br7 -172°; C8-C9-C10-C11 177°; C9-C10-C11-N12 -179°; C10-C11-N12-C13 -87° | 10.9 |
| 5 | C1-C2-C4-Br5 -54°; C1-C2-C6-Br7 68°; C8-C9-C10-C11 72°; C9-C10-C11-N12 -77°; C10-C11-N12-C13 -59° | 12.5 |